**Computed bonds broken and formed (gas phase, 298.15 K, bond dissociation enthalpies in kJ/mol, ±1.9 kJ/mol)**

ON=C(Cl)CS + hydrogen bromide (Br) -> SCBr + ON=CCl
Broken: C-C in ON=C(Cl)CS 390.6, Br-H in hydrogen bromide (Br) 364.7
Formed: C-Br in SCBr 260.7, C-H in ON=CCl 450.3
ΔH = 755.3 - 711.0 = 44.3 kJ/mol

ON=C(O)CC1CO1 + hydrogen bromide (Br) -> BrCC1CO1 + OC=NO
Broken: C-C in ON=C(O)CC1CO1 439.4, Br-H in hydrogen bromide (Br) 364.7
Formed: C-Br in BrCC1CO1 284.8, C-H in OC=NO 476.6
ΔH = 804.1 - 761.4 = 42.7 kJ/mol